**Proton affinities, computed (gas phase, 298.15 K, ±1.8 kJ/mol)**

CN=CCN

ion formed: atom, proton affinity (kJ/mol)
C[NH+]=CCN: N, 964.0
CN=CC[NH3+]: N, 939.1

CN=CCOC

C[NH+]=CCOC: N, 956.3

CN=CCl

C[NH+]=CCl: N, 868.0

CN=COC(C)=O

C[NH+]=COC(C)=O: N, 928.6

CN=COC(F)(F)F

C[NH+]=COC(F)(F)F: N, 879.2

CN=COc1ccccc1

C[NH+]=COc1ccccc1: N, 948.8
CN=C[OH+]c1ccccc1: O, 777.5

CN=CS(C)=O

C[NH+]=CS(C)=O: N, 914.1
CN=CS(C)=[OH+]: O, 899.6

CN=CSC

C[NH+]=CSC: N, 939.9
CN=C[SH+]C: S, 796.3